# Enthalpies of homolysis, calculated (gas phase, 298.15 K, ±2 kJ/mol)

## CC(C)(C)c1nc(-c2ccccc2)co1

| bond | radicals formed | enthalpy of homolysis (kJ/mol) |
| --- | --- | --- |
| C-C | methyl radical, [CH3] + C[C](C)c1nc(-c2ccccc2)co1 | 313 |
| C-H | [CH2]C(C)(C)c1nc(-c2ccccc2)co1 + hydrogen atom, [H] | 430 |
| C-C | tert-butyl radical, C[C](C)C + [c]1nc(-c2ccccc2)co1 | 462 |
| C-H | CC(C)(C)c1nc(-c2[c]cccc2)co1 + hydrogen atom, [H] | 470 |
| C-H | CC(C)(C)c1nc(-c2c[c]ccc2)co1 + hydrogen atom, [H] | 471 |
| C-H | CC(C)(C)c1nc(-c2cc[c]cc2)co1 + hydrogen atom, [H] | 472 |
| C-H | CC(C)(C)c1nc(-c2ccccc2)[c]o1 + hydrogen atom, [H] | 504 |
| C-C | CC(C)(C)c1n[c]co1 + phenyl radical, [c]1ccccc1 | 527 |

## CC(C)(C)c1nc(C#N)co1

| bond | radicals formed | enthalpy of homolysis (kJ/mol) |
| --- | --- | --- |
| C-C | methyl radical, [CH3] + C[C](C)c1nc(C#N)co1 | 315 |
| C-H | [CH2]C(C)(C)c1nc(C#N)co1 + hydrogen atom, [H] | 431 |
| C-C | tert-butyl radical, C[C](C)C + N#Cc1co[c]n1 | 471 |
| C-H | CC(C)(C)c1nc(C#N)[c]o1 + hydrogen atom, [H] | 511 |
| C-C | CC(C)(C)c1n[c]co1 + [C]#N | 577 |

## CC(C)(C)c1nc(C=O)co1

| bond | radicals formed | enthalpy of homolysis (kJ/mol) |
| --- | --- | --- |
| C-C | methyl radical, [CH3] + C[C](C)c1nc(C=O)co1 | 315 |
| C-H | CC(C)(C)c1nc([C]=O)co1 + hydrogen atom, [H] | 384 |
| C-H | [CH2]C(C)(C)c1nc(C=O)co1 + hydrogen atom, [H] | 431 |
| C-C | CC(C)(C)c1n[c]co1 + formyl radical, [CH]=O | 438 |
| C-C | tert-butyl radical, C[C](C)C + O=Cc1co[c]n1 | 466 |
| C-H | CC(C)(C)c1nc(C=O)[c]o1 + hydrogen atom, [H] | 510 |

## CC(C)(C)c1nc(CN)co1

| bond | radicals formed | enthalpy of homolysis (kJ/mol) |
| --- | --- | --- |
| C-N | [CH2]c1coc(C(C)(C)C)n1 + amino radical, [NH2] | 312 |
| C-C | methyl radical, [CH3] + C[C](C)c1nc(CN)co1 | 313 |
| C-H | CC(C)(C)c1nc([CH]N)co1 + hydrogen atom, [H] | 347 |
| N-H | CC(C)(C)c1nc(C[NH])co1 + hydrogen atom, [H] | 420 |
| C-H | [CH2]C(C)(C)c1nc(CN)co1 + hydrogen atom, [H] | 431 |
| C-C | CC(C)(C)c1n[c]co1 + [CH2]N | 433 |
| C-C | tert-butyl radical, C[C](C)C + NCc1co[c]n1 | 459 |
| C-H | CC(C)(C)c1nc(CN)[c]o1 + hydrogen atom, [H] | 506 |